Conformers (calculated, isolated molecules, atoms numbered as in the SMILES, hydrogens last, machine-learned potential, ±0.1 kcal/mol)

O=C(N[C@@]12CCCCS[C@@H]1SCC2)c1c[nH]cc1Cl:

conformer: shape | relative energy (kcal/mol)
1: O1-C2-N3-C4 9°; C2-N3-C4-C5 63°; O1-C2-C14-C15 5° | 0.00
2: O1-C2-N3-C4 -2°; C2-N3-C4-C5 62°; O1-C2-C14-C15 -1° | 1.23
3: O1-C2-N3-C4 -4°; C2-N3-C4-C5 68°; O1-C2-C14-C15 -1° | 1.61
4: O1-C2-N3-C4 -2°; C2-N3-C4-C5 172°; O1-C2-C14-C15 1° | 2.41

CCOB(O)c1nnno1:

1: C1-C2-O3-B4 123°; C2-O3-B4-O5 1°; O3-B4-O5-H16 -180°; O3-B4-C6-N7 -180° | 0.00
2: C1-C2-O3-B4 142°; C2-O3-B4-O5 -180°; O3-B4-O5-H16 0°; O3-B4-C6-N7 8° | 2.70
3: C1-C2-O3-B4 87°; C2-O3-B4-O5 -180°; O3-B4-O5-H16 -179°; O3-B4-C6-N7 178° | 2.81
4: C1-C2-O3-B4 178°; C2-O3-B4-O5 0°; O3-B4-O5-H16 0°; O3-B4-C6-N7 0° | 4.67